# Reaction thermochemistry, computed (isolated molecules, 298.15 K, from a machine-learned potential, ±0.6 kcal/mol)

| reaction | reaction enthalpy (kcal/mol) | Gibbs energy of reaction (kcal/mol) |
| --- | --- | --- |
| CSC1CN(S)CCO1 + OO (hydrogen peroxide) → CS(=O)C1CN(S)CCO1 + O (water) | -50.3 | -48.7 |
| CC(=O)CCC(S)CN + C (methane) → CC (ethane) + NCC(S)CCC=O | 11.1 | 10.3 |
| CC(=O)CCC(S)CN + O (water) → CC(O)(O)CCC(S)CN | -3.2 | 9.4 |
| NC(=O)Cc1ccco1 + O[N+](=O)[O-] (nitric acid) → NC(=O)Cc1occc1[N+](=O)[O-] + O (water) | -28.9 | -26.8 |
| NC(=O)Cc1ccco1 + C (methane) → CCc1ccco1 (2-ethylfuran) + NC=O (formamide) | 8.5 | 6.1 |
| C=CCC(C)CO + ClCl (chlorine) → C=CC(Cl)C(C)CO + Cl (hydrogen chloride) | -29.7 | -29.5 |
| C=CCC(C)CO + Br (hydrogen bromide) → CC(CO)CCCBr | -16.0 | -5.6 |
| CC1(C2CC2)OCCO1 + [H][H] (hydrogen) → CCCC1(C)OCCO1 | -36.3 | -28.8 |
| CC1(C2CC2)OCCO1 + ClCl (chlorine) → CC1(C2CC2Cl)OCCO1 + Cl (hydrogen chloride) | -28.6 | -28.2 |
| CN(C)CN(C)[N+](=O)[O-] + ClCl (chlorine) → CN(CCl)CN(C)[N+](=O)[O-] + Cl (hydrogen chloride) | -32.6 | -32.4 |
| CN(C)CN(C)[N+](=O)[O-] + ClCl (chlorine) → CN(C)CN(CCl)[N+](=O)[O-] + Cl (hydrogen chloride) | -29.1 | -28.3 |